Electron affinities of radicals (computed, isolated molecules, 298.15 K, machine-learned potential, ±0.4 kcal/mol):

radical,anion,electron affinity (kcal/mol)
[S]CCCBr,[S-]CCCBr,53.5